Conformers, calculated (isolated molecules, atoms numbered as in the SMILES, hydrogens last, machine-learned potential, ±0.004 eV):

**C#CO[C@](F)(CC)N1C[C@@H](OCC(F)F)C[C@H]1F**

| conformer | shape | ΔE (eV) |
| --- | --- | --- |
| 1 | C2-O3-C4-F5 59°; O3-C4-C6-C7 174°; O3-C4-N8-C9 -52°; C9-C10-O11-C12 -145°; C10-O11-C12-C13 -80° | 0.000 |
| 2 | C2-O3-C4-F5 62°; O3-C4-C6-C7 -61°; O3-C4-N8-C9 179°; C9-C10-O11-C12 -70°; C10-O11-C12-C13 -90° | 0.012 |
| 3 | C2-O3-C4-F5 -65°; O3-C4-C6-C7 58°; O3-C4-N8-C9 58°; C9-C10-O11-C12 69°; C10-O11-C12-C13 -156° | 0.019 |
| 4 | C2-O3-C4-F5 -66°; O3-C4-C6-C7 59°; O3-C4-N8-C9 61°; C9-C10-O11-C12 -152°; C10-O11-C12-C13 -72° | 0.038 |
| 5 | C2-O3-C4-F5 177°; O3-C4-C6-C7 50°; O3-C4-N8-C9 171°; C9-C10-O11-C12 -143°; C10-O11-C12-C13 -78° | 0.046 |

**C#CO[C@H](O)[C@H]1[C@H]2[C@H](N)CN[C@]21/C=N/O**

| conformer | shape | ΔE (eV) |
| --- | --- | --- |
| 1 | C2-O3-C4-O5 -68°; O3-C4-O5-H18 -107°; O3-C4-C6-C7 48°; C7-C8-N9-H22 -72°; N11-C12-C13-N14 0°; hydrogen bond O5-H···N11 1.75 Å | 0.000 |
| 2 | C2-O3-C4-O5 -64°; O3-C4-O5-H18 67°; O3-C4-C6-C7 -167°; C7-C8-N9-H22 73°; N11-C12-C13-N14 0° | 0.031 |
| 3 | C2-O3-C4-O5 64°; O3-C4-O5-H18 61°; O3-C4-C6-C7 -163°; C7-C8-N9-H22 -51°; N11-C12-C13-N14 -1° | 0.050 |
| 4 | C2-O3-C4-O5 -69°; O3-C4-O5-H18 -72°; O3-C4-C6-C7 -172°; C7-C8-N9-H22 -70°; N11-C12-C13-N14 -2° | 0.077 |
| 5 | C2-O3-C4-O5 -174°; O3-C4-O5-H18 62°; O3-C4-C6-C7 -171°; C7-C8-N9-H22 73°; N11-C12-C13-N14 0° | 0.090 |

**C#CO[C@H](O)[C@H]1[C@@H]2[C@@H](N)CN[C@@]21/C=N/O**

| conformer | shape | ΔE (eV) |
| --- | --- | --- |
| 1 | C2-O3-C4-O5 -62°; O3-C4-O5-H18 -66°; O3-C4-C6-C7 -19°; C7-C8-N9-H22 -58°; N11-C12-C13-N14 -118°; hydrogen bond O5-H···N14 1.94 Å | 0.000 |
| 2 | C2-O3-C4-O5 -63°; O3-C4-O5-H18 -67°; O3-C4-C6-C7 -20°; C7-C8-N9-H22 -58°; N11-C12-C13-N14 -112°; hydrogen bond O5-H···N14 1.95 Å | 0.073 |
| 3 | C2-O3-C4-O5 -67°; O3-C4-O5-H18 67°; O3-C4-C6-C7 -160°; C7-C8-N9-H22 -60°; N11-C12-C13-N14 -141° | 0.101 |
| 4 | C2-O3-C4-O5 -63°; O3-C4-O5-H18 77°; O3-C4-C6-C7 104°; C7-C8-N9-H22 64°; N11-C12-C13-N14 -115° | 0.118 |
| 5 | C2-O3-C4-O5 -61°; O3-C4-O5-H18 -65°; O3-C4-C6-C7 -19°; C7-C8-N9-H22 -176°; N11-C12-C13-N14 -119°; hydrogen bond O5-H···N14 1.92 Å | 0.178 |

**C#CO[C@H](c1cnc(Br)[nH]1)C(F)(F)F**

| conformer | shape | ΔE (eV) |
| --- | --- | --- |
| 1 | C2-O3-C4-C5 46°; O3-C4-C5-C6 108°; O3-C4-C11-F12 -52° | 0.000 |
| 2 | C2-O3-C4-C5 -142°; O3-C4-C5-C6 117°; O3-C4-C11-F12 -58° | 0.018 |
| 3 | C2-O3-C4-C5 43°; O3-C4-C5-C6 -119°; O3-C4-C11-F12 -172° | 0.090 |
| 4 | C2-O3-C4-C5 -144°; O3-C4-C5-C6 -143°; O3-C4-C11-F12 -59° | 0.094 |
| 5 | C2-O3-C4-C5 -147°; O3-C4-C5-C6 -130°; O3-C4-C11-F12 -58° | 0.096 |

**C#CO[C@](c1nc(F)c(Br)nc1C(F)(F)F)([N+](=O)[O-])S(C)(=O)=O**

| conformer | shape | ΔE (eV) |
| --- | --- | --- |
| 1 | C2-O3-C4-C5 -58°; O3-C4-C5-N6 140°; N11-C12-C13-F14 27°; O3-C4-N17-O18 147°; O3-C4-S20-C21 36° | 0.000 |
| 2 | C2-O3-C4-C5 48°; O3-C4-C5-N6 72°; N11-C12-C13-F14 -158°; O3-C4-N17-O18 179°; O3-C4-S20-C21 -35° | 0.036 |
| 3 | C2-O3-C4-C5 -49°; O3-C4-C5-N6 133°; N11-C12-C13-F14 32°; O3-C4-N17-O18 165°; O3-C4-S20-C21 171° | 0.058 |
| 4 | C2-O3-C4-C5 61°; O3-C4-C5-N6 15°; N11-C12-C13-F14 -180°; O3-C4-N17-O18 -81°; O3-C4-S20-C21 46° | 0.071 |
| 5 | C2-O3-C4-C5 158°; O3-C4-C5-N6 -162°; N11-C12-C13-F14 -10°; O3-C4-N17-O18 -109°; O3-C4-S20-C21 54° | 0.101 |

**C#CO[C@]1(CN)CN[C@H]2CC[C@H](S(N)(=O)=O)[C@@H](SC)O[C@]2(C)CS1**

| conformer | shape | ΔE (eV) |
| --- | --- | --- |
| 1 | C2-O3-C4-C5 56°; O3-C4-C5-N6 45°; C4-C5-N6-H28 52°; C11-C12-S13-N14 -84°; C12-S13-N14-H39 -96° | 0.000 |
| 2 | C2-O3-C4-C5 67°; O3-C4-C5-N6 62°; C4-C5-N6-H28 -58°; C11-C12-S13-N14 -84°; C12-S13-N14-H39 -97° | 0.007 |
| 3 | C2-O3-C4-C5 -173°; O3-C4-C5-N6 67°; C4-C5-N6-H28 65°; C11-C12-S13-N14 -85°; C12-S13-N14-H39 137° | 0.028 |
| 4 | C2-O3-C4-C5 -59°; O3-C4-C5-N6 -171°; C4-C5-N6-H28 -80°; C11-C12-S13-N14 -85°; C12-S13-N14-H39 137° | 0.030 |
| 5 | C2-O3-C4-C5 -67°; O3-C4-C5-N6 -176°; C4-C5-N6-H28 168°; C11-C12-S13-N14 155°; C12-S13-N14-H39 85° | 0.078 |